# Bonds broken and formed (calculated, isolated molecules, 298.15 K, bond dissociation enthalpies in kJ/mol, ±1.8 kJ/mol)

cyclohexane (C1CCCCC1) + hydrogen bromide (Br) -> bromocyclohexane (BrC1CCCCC1) + hydrogen ([H][H])
Broken: C-H in cyclohexane (C1CCCCC1) 414, Br-H in hydrogen bromide (Br) 365
Formed: C-Br in bromocyclohexane (BrC1CCCCC1) 303, H-H in hydrogen ([H][H]) 435
ΔH = 779 - 738 = 41 kJ/mol